Heats of reaction (calculated, isolated molecules, 298.15 K, ±3 kJ/mol)

reaction                                                           reaction enthalpy (kJ/mol)  ΔG (kJ/mol)  log10 K
C=Cc1nc(SC)co1 + ClCl = C=Cc1nc(SC)c(Cl)o1 + Cl                    -105.5                      -103.1       18.1
CC(=O)Nc1cocn1 + O[N+](=O)[O-] = CC(=O)Nc1coc([N+](=O)[O-])n1 + O  -80.8                       -75.9        13.3
CC(=O)Nc1ncco1 + C = CC + O=CNc1ncco1                              36.6                        32.4         -5.7
CC(=O)Oc1ncco1 + O = CC(=O)O + Oc1ncco1                            -27.7                       -31.4        5.5
CC(=O)c1coc(N)n1 + C#N = CC(O)(C#N)c1coc(N)n1                      -34.5                       14.2         -2.5
CC(=O)c1coc(S)n1 + [H][H] = CC(O)c1coc(S)n1                        -55.7                       -17.6        3.1
CC(=O)c1nc(C)co1 + NO = CC(=NO)c1nc(C)co1 + O                      -51.6                       -44.1        7.7